Geometry and vibrations (computed, isolated molecules, Å, at the energy minimum)

O=C(O)OCC1CC1, C5H8O3

Frequencies (harmonic, cm-1): 64, 90, 100, 244, 299, 364, 423, 556, 580, 676, 782, 805, 816, 853, 904, 943, 959, 1044, 1053, 1087, 1099, 1139, 1206, 1222, 1225, 1235, 1323, 1374, 1427, 1456, 1478, 1500, 1522, 1812, 3081, 3139, 3149, 3157, 3178, 3237, 3253, 3823
Zero-point energy: 345 kJ/mol
Entropy at 298.15 K (vibrations below 60 cm^-1 counted as 60): 369.1 J/(mol K)
Rotational constants (GHz): 4.883, 1.217, 1.112

16
C5H8O3
O 1.7509 0.7492 -1.2287
C -0.8540 -0.4160 0.6129
C 0.3901 -1.0257 1.1942
H 1.8323 0.1406 -3.4249
H 0.0353 1.4787 0.1725
O -0.4739 0.5190 -1.5915
H -1.6404 -1.0951 0.3151
H -0.2841 0.6601 2.4690
H 0.4328 -2.1016 1.2610
C -0.7488 0.8266 -0.2075
H -1.1929 -0.8896 2.7553
O 0.8924 0.1392 -3.2183
C -0.5791 -0.3062 2.0875
C 0.8065 0.4931 -1.9294
H -1.6925 1.3650 -0.2364
H 1.3253 -0.5372 0.9694

FC(F)(F)Oc1snc2c1COCC2, C7H6F3NO2S

Frequencies (harmonic, cm-1): 25, 64, 81, 114, 148, 198, 285, 308, 325, 357, 406, 437, 474, 494, 531, 557, 598, 629, 673, 676, 713, 765, 828, 876, 882, 921, 966, 1010, 1027, 1088, 1130, 1154, 1222, 1227, 1244, 1256, 1269, 1313, 1320, 1353, 1378, 1413, 1438, 1473, 1475, 1500, 1512, 1620, 2998, 3006, 3056, 3107, 3111, 3125
Zero-point energy: 354 kJ/mol
Entropy at 298.15 K (vibrations below 60 cm^-1 counted as 60): 451.1 J/(mol K)
Rotational constants (GHz): 1.064, 0.459, 0.351

20
C7H6F3NO2S
H -1.7381 -0.7724 1.0333
C 1.8617 0.5370 1.5062
O -1.1481 -1.5407 -1.8301
H 2.6299 1.2854 1.3129
S 1.5460 -1.2608 -1.9193
C -1.8522 -0.6681 -2.5965
C 0.0852 -0.3950 -0.0394
F -2.2937 0.3698 -1.8875
C 1.4543 -0.1296 0.2305
H -1.4933 0.9164 0.5656
H 0.3199 2.0557 1.5854
C -0.9910 0.0111 0.9244
O -0.4409 0.2410 2.2057
C -0.0087 -1.0377 -1.2385
F -1.1284 -0.1857 -3.5993
F -2.8851 -1.3190 -3.0851
N 2.3299 -0.5310 -0.6715
H 0.8364 1.4645 3.1738
H 2.2841 -0.2089 2.1807
C 0.6321 1.1681 2.1486